## Computed bond strengths (isolated molecules, 298.15 K, some bonds left out, from a machine-learned potential, ±1.9 kJ/mol)

### C=CC1CCCC1=O

bond: radicals formed | bond dissociation enthalpy (kJ/mol)
C-H: [CH]=CC1CCCC1=O + hydrogen atom, [H] | 464
C-H: C=[C]C1CCCC1=O + hydrogen atom, [H] | 451
C-H: C=CC1[CH]CCC1=O + hydrogen atom, [H] | 415
C-H: C=CC1C[CH]CC1=O + hydrogen atom, [H] | 413
C-C: vinyl radical, [CH]=C + O=C1[CH]CCC1 | 385
C-H: C=CC1CC[CH]C1=O + hydrogen atom, [H] | 384
C-H: C=C[C]1CCCC1=O + hydrogen atom, [H] | 326

### FC(F)CSC[SiH3]

C-F: fluorine atom, [F] + F[CH]CSC[SiH3] | 501
C-H: F[C](F)CSC[SiH3] + hydrogen atom, [H] | 423
C-H: FC(F)[CH]SC[SiH3] + hydrogen atom, [H] | 396
Si-H: FC(F)CSC[SiH2] + hydrogen atom, [H] | 385
C-H: FC(F)CS[CH][SiH3] + hydrogen atom, [H] | 377
C-C: F[CH]F + [CH2]SC[SiH3] | 366
C-Si: [CH2]SCC(F)F + [SiH3] | 334
C-S: [CH2]C(F)F + [SiH3]C[S] | 305
C-S: FC(F)C[S] + [CH2][SiH3] | 302

### C=C(C)c1cnc[nH]1

C-C: C=[C]C + [c]1cnc[nH]1 | 515
C-H: C=C(C)c1[c]nc[nH]1 + hydrogen atom, [H] | 490
C-H: C=C(C)c1cn[c][nH]1 + hydrogen atom, [H] | 488
C-H: [CH]=C(C)c1cnc[nH]1 + hydrogen atom, [H] | 466
C-C: C=[C]c1cnc[nH]1 + methyl radical, [CH3] | 401
N-H: C=C(C)C1=CN=C[N]1 + hydrogen atom, [H] | 377
C-H: [CH2]C(=C)c1cnc[nH]1 + hydrogen atom, [H] | 377

### C=C(C)CC=C=O

C-H: [CH]=C(C)CC=C=O + hydrogen atom, [H] | 469
C-H: C=C(C)C[C]=C=O + hydrogen atom, [H] | 423
C-C: C=[C]CC=C=O + methyl radical, [CH3] | 418
C-H: [CH2]C(=C)CC=C=O + hydrogen atom, [H] | 373
C-C: C=[C]C + [CH2]C=C=O | 365
C-C: [CH2]C(=C)C + [CH]=C=O | 331
C-H: C=C(C)[CH]C=C=O + hydrogen atom, [H] | 329

### N#CCC[N+](=O)[O-]

C-C: [C]#N + [CH2]C[N+](=O)[O-] | 494
C-H: N#CC[CH][N+](=O)[O-] + hydrogen atom, [H] | 409
C-H: N#C[CH]C[N+](=O)[O-] + hydrogen atom, [H] | 393
C-C: [CH2]C#N + [CH2][N+](=O)[O-] | 336
C-N: [CH2]CC#N + O=[N+][O-] | 247

### O=CCC(=O)C(F)F

C-F: O=CCC(=O)[CH]F + fluorine atom, [F] | 448
C-H: O=CCC(=O)[C](F)F + hydrogen atom, [H] | 391
C-H: O=[C]CC(=O)C(F)F + hydrogen atom, [H] | 377
C-H: O=C[CH]C(=O)C(F)F + hydrogen atom, [H] | 376
C-C: O=[C]CC=O + F[CH]F | 343
C-C: [CH2]C=O + O=[C]C(F)F | 325
C-C: formyl radical, [CH]=O + [CH2]C(=O)C(F)F | 311

### CN(C)CC(O)O

C-O: CN(C)C[CH]O + hydroxyl radical, [OH] | 410
C-H: CN(C)[CH]C(O)O + hydrogen atom, [H] | 399
C-H: [CH2]N(C)CC(O)O + hydrogen atom, [H] | 397
C-H: CN(C)C[C](O)O + hydrogen atom, [H] | 394
C-C: [CH2]N(C)C + O[CH]O | 354
C-N: C[N]C + [CH2]C(O)O | 344
C-N: methyl radical, [CH3] + C[N]CC(O)O | 328

### C=CCOS(=O)(=O)OC

C-H: [CH]=CCOS(=O)(=O)OC + hydrogen atom, [H] | 470
C-H: C=[C]COS(=O)(=O)OC + hydrogen atom, [H] | 460
C-C: vinyl radical, [CH]=C + [CH2]OS(=O)(=O)OC | 425
C-H: [CH2]OS(=O)(=O)OCC=C + hydrogen atom, [H] | 424
C-O: C=CCOS([O])(=O)=O + methyl radical, [CH3] | 367
O-S: C=CC[O] + CO[S](=O)=O | 356
C-H: C=C[CH]OS(=O)(=O)OC + hydrogen atom, [H] | 354
O-S: C=CCO[S](=O)=O + methoxy radical, C[O] | 352
C-O: allyl radical, [CH2]C=C + COS([O])(=O)=O | 310